Bond strengths, computed (isolated molecules, 298.15 K, ±0.02 eV)

Cc1c[nH]c2cc(C(N)=O)ccc12:

bond	radicals formed	bond dissociation enthalpy (eV)
C-H	Cc1[c][nH]c2cc(C(N)=O)ccc12 + [H]	5.168
C-H	Cc1c[nH]c2cc(C(N)=O)c[c]c12 + [H]	4.909
C-H	Cc1c[nH]c2[c]c(C(N)=O)ccc12 + [H]	4.877
C-H	Cc1c[nH]c2cc(C(N)=O)[c]cc12 + [H]	4.814
C-C	[CH3] + NC(=O)c1ccc2[c]c[nH]c2c1	4.802
N-H	Cc1c[nH]c2cc(C([NH])=O)ccc12 + [H]	4.767
C-C	Cc1c[nH]c2c[c]ccc12 + N[C]=O	4.424
C-N	Cc1c[nH]c2cc([C]=O)ccc12 + [NH2]	4.220
N-H	CC1=C[N]c2cc(C(N)=O)ccc21 + [H]	3.942
C-H	[CH2]c1c[nH]c2cc(C(N)=O)ccc12 + [H]	3.878

Cc1c[nH]c2cc(C=O)ccc12:

bond	radicals formed	bond dissociation enthalpy (eV)
C-H	Cc1[c][nH]c2cc(C=O)ccc12 + [H]	5.167
C-H	Cc1c[nH]c2[c]c(C=O)ccc12 + [H]	4.959
C-H	Cc1c[nH]c2cc(C=O)[c]cc12 + [H]	4.931
C-H	Cc1c[nH]c2cc(C=O)c[c]c12 + [H]	4.916
C-C	[CH3] + O=Cc1ccc2[c]c[nH]c2c1	4.810
C-C	Cc1c[nH]c2c[c]ccc12 + [CH]=O	4.381
N-H	CC1=C[N]c2cc(C=O)ccc21 + [H]	3.964
C-H	Cc1c[nH]c2cc([C]=O)ccc12 + [H]	3.935
C-H	[CH2]c1c[nH]c2cc(C=O)ccc12 + [H]	3.888

Cc1c[nH]c2cc(CO)ccc12:

bond	radicals formed	bond dissociation enthalpy (eV)
C-H	Cc1[c][nH]c2cc(CO)ccc12 + [H]	5.162
C-H	Cc1c[nH]c2[c]c(CO)ccc12 + [H]	4.936
C-H	Cc1c[nH]c2cc(CO)c[c]c12 + [H]	4.902
C-H	Cc1c[nH]c2cc(CO)[c]cc12 + [H]	4.901
C-C	[CH3] + OCc1ccc2[c]c[nH]c2c1	4.786
O-H	Cc1c[nH]c2cc(C[O])ccc12 + [H]	4.525
C-C	Cc1c[nH]c2c[c]ccc12 + [CH2]O	4.306
N-H	CC1=C[N]c2cc(CO)ccc21 + [H]	3.888
C-H	[CH2]c1c[nH]c2cc(CO)ccc12 + [H]	3.855
C-H	Cc1c[nH]c2cc([CH]O)ccc12 + [H]	3.588
C-O	[CH2]c1ccc2c(C)c[nH]c2c1 + [OH]	3.496

Cc1c[nH]c2cc(Cl)ccc12:

bond	radicals formed	bond dissociation enthalpy (eV)
C-H	Cc1[c][nH]c2cc(Cl)ccc12 + [H]	5.174
C-H	Cc1c[nH]c2[c]c(Cl)ccc12 + [H]	4.994
C-H	Cc1c[nH]c2cc(Cl)[c]cc12 + [H]	4.974
C-H	Cc1c[nH]c2cc(Cl)c[c]c12 + [H]	4.910
C-C	[CH3] + Clc1ccc2[c]c[nH]c2c1	4.805
C-Cl	Cc1c[nH]c2c[c]ccc12 + [Cl]	4.219
N-H	CC1=C[N]c2cc(Cl)ccc21 + [H]	3.899
C-H	[CH2]c1c[nH]c2cc(Cl)ccc12 + [H]	3.873

Cc1c[nH]c2cc(F)ccc12:

bond	radicals formed	bond dissociation enthalpy (eV)
C-F	Cc1c[nH]c2c[c]ccc12 + [F]	5.483
C-H	Cc1[c][nH]c2cc(F)ccc12 + [H]	5.176
C-H	Cc1c[nH]c2[c]c(F)ccc12 + [H]	5.034
C-H	Cc1c[nH]c2cc(F)[c]cc12 + [H]	5.004
C-H	Cc1c[nH]c2cc(F)c[c]c12 + [H]	4.915
C-C	[CH3] + Fc1ccc2[c]c[nH]c2c1	4.802
N-H	CC1=C[N]c2cc(F)ccc21 + [H]	3.881
C-H	[CH2]c1c[nH]c2cc(F)ccc12 + [H]	3.865

Cc1c[nH]c2cc(N(C)C)ccc12:

bond	radicals formed	bond dissociation enthalpy (eV)
C-H	Cc1[c][nH]c2cc(N(C)C)ccc12 + [H]	5.165
C-H	Cc1c[nH]c2cc(N(C)C)c[c]c12 + [H]	4.883
C-H	Cc1c[nH]c2[c]c(N(C)C)ccc12 + [H]	4.875
C-H	Cc1c[nH]c2cc(N(C)C)[c]cc12 + [H]	4.822
C-C	[CH3] + CN(C)c1ccc2[c]c[nH]c2c1	4.770
C-N	Cc1c[nH]c2c[c]ccc12 + C[N]C	4.042
C-H	[CH2]N(C)c1ccc2c(C)c[nH]c2c1 + [H]	3.882
C-H	[CH2]c1c[nH]c2cc(N(C)C)ccc12 + [H]	3.843
N-H	CC1=C[N]c2cc(N(C)C)ccc21 + [H]	3.705
C-N	C[N]c1ccc2c(C)c[nH]c2c1 + [CH3]	2.878